Distorted molecules, calculated positions (Å) and forces (kJ/mol/Å, ±0.9). Atoms in the order of the SMILES, hydrogens last

# C=CS[C@H](N)C=C

Energy above the relaxed shape: 400.0 kJ/mol

atom x y z Fx Fy Fz
C1 1.499 2.330 1.238 -407.4 -313.0 317.0
C2 0.938 1.123 0.920 -45.1 -42.6 107.1
S3 1.580 0.243 -0.393 109.6 -55.4 -204.9
C4 0.168 -0.700 -1.213 -234.8 256.1 579.6
N5 -0.966 0.269 -1.665 187.5 -111.1 252.3
C6 -0.148 -1.762 -0.082 -1206.4 587.6 -259.8
C7 -1.635 -1.744 0.348 721.3 699.2 -914.3
H8 2.094 2.876 0.645 199.6 160.6 -191.1
H9 1.126 2.678 2.222 68.1 31.0 -72.5
H10 0.251 0.443 1.560 96.9 180.9 -64.2
H11 0.559 -1.271 -1.903 211.8 -197.1 -419.7
H12 -1.199 0.734 -0.657 74.0 -50.3 -348.7
H13 -0.451 0.869 -2.377 -105.7 -28.9 176.5
H14 0.465 -2.340 0.371 421.3 -351.9 250.8
H15 -1.964 -2.295 0.987 -321.5 -629.7 726.3
H16 -2.470 -1.052 -0.130 230.6 -135.3 65.5

# C[SiH2]Cc1ccc(F)cc1

Energy above the relaxed shape: 401.6 kJ/mol

atom x y z Fx Fy Fz
C1 -2.158 -0.392 1.635 -262.7 356.8 -216.0
Si2 -2.272 -0.656 -0.230 67.1 519.0 111.7
C3 -0.690 -1.138 -0.900 77.6 -571.6 -124.5
C4 0.521 -0.330 -0.513 -511.9 99.1 -710.1
C5 0.764 0.749 -1.313 -198.1 -46.1 -219.2
C6 1.826 1.509 -1.058 -79.4 683.0 -679.4
C7 2.581 1.350 -0.059 462.4 -242.8 685.3
F8 3.692 2.083 0.313 -131.5 -16.4 -87.3
C9 2.318 0.220 0.794 511.0 521.2 54.2
C10 1.377 -0.544 0.404 -254.4 -793.1 716.1
H11 -1.373 0.268 1.840 133.0 114.1 15.7
H12 -3.074 0.149 2.051 96.7 -101.8 -54.8
H13 -1.940 -1.216 2.139 48.5 -368.2 217.7
H14 -2.582 0.814 -0.989 41.5 -170.3 108.0
H15 -3.420 -1.294 -0.470 -249.9 -224.7 -93.8
H16 -0.517 -2.301 -0.467 -34.5 264.6 -81.3
H17 -0.941 -1.461 -2.062 127.8 134.1 243.9
H18 0.232 1.020 -2.245 -16.4 -55.6 93.2
H19 1.930 2.471 -1.790 21.5 -228.0 181.2
H20 2.918 0.176 1.689 -6.6 -52.2 0.1
H21 0.967 -1.431 1.153 158.4 179.1 -160.9

# O=C(CC(F)F)C(=O)C[C@H]1CO1

Energy above the relaxed shape: 719.4 kJ/mol

atom x y z Fx Fy Fz
O1 1.118 -0.988 -1.287 -89.7 223.5 280.1
C2 0.899 -0.205 -0.301 -125.6 -564.8 -189.9
C3 1.631 0.942 -0.085 268.3 533.1 268.1
C4 2.865 1.151 -1.017 -364.6 329.1 -190.6
F5 3.933 0.430 -0.869 84.7 -13.6 112.9
F6 3.112 2.600 -1.012 54.1 -217.7 67.4
C7 -0.070 -0.716 1.050 -706.7 -839.3 -3349.1
O8 0.228 -0.448 1.954 936.3 926.7 3200.0
C9 -1.021 -1.676 0.482 -307.1 -381.6 -20.9
C10 -2.278 -0.928 -0.073 435.6 -972.5 -709.4
C11 -2.684 0.059 0.567 -666.0 1362.7 461.9
O12 -1.851 0.500 -0.599 -96.3 -262.7 93.7
H13 1.975 1.169 0.997 -32.2 -127.5 -116.1
H14 0.868 1.839 -0.005 137.7 -122.8 -121.8
H15 2.494 1.048 -2.032 25.0 -39.1 -13.5
H16 -0.533 -2.431 -0.331 -98.9 212.0 198.7
H17 -1.480 -2.311 1.380 99.5 89.8 -170.1
H18 -3.053 -1.576 -0.713 207.1 154.1 109.2
H19 -2.305 0.551 1.482 -15.4 -104.6 -19.1
H20 -3.793 0.573 0.308 254.2 -184.7 108.4